Calculated electron affinities of radicals (isolated molecules, 298.15 K, machine-learned potential, ±2 kJ/mol)

radical                       anion                          electron affinity (kJ/mol)
O=C(O)C1=CC=C(C2CC2)[N]1      O=C(O)c1ccc(C2CC2)[n-]1        283.6
O=C(O)C1=CC=C(F)[N]1          O=C(O)c1ccc(F)[n-]1            288.8
O=C(O)C1=CC=C(Br)[N]1         O=C(O)c1ccc(Br)[n-]1           308.1
O=CC1=CC=C(Br)[N]1            O=Cc1ccc(Br)[n-]1              312.2
O=C(O)C1=CC=C(CCl)[N]1        O=C(O)c1ccc(CCl)[n-]1          330.2
O=C(O)C1=CC=C(C(F)(F)F)[N]1   O=C(O)c1ccc(C(F)(F)F)[n-]1     344.5
[O]C(=O)c1ccc(C2CC2)[nH]1     O=C([O-])c1ccc(C2CC2)[nH]1     351.2
[O]C(=O)c1ccc(F)[nH]1         O=C([O-])c1ccc(F)[nH]1         369.0
[O]C(=O)c1ccc(CCl)[nH]1       O=C([O-])c1ccc(CCl)[nH]1       374.0
[O]C(=O)c1ccc(Br)[nH]1        O=C([O-])c1ccc(Br)[nH]1        377.6
[O]C(=O)c1ccc(C(F)(F)F)[nH]1  O=C([O-])c1ccc(C(F)(F)F)[nH]1  394.0